**Conformers of C[C@]12NCCC[C@H]1[C@@H]1CCCC[C@]1(C(F)(F)F)N2, computed (isolated molecules, atoms numbered as in the SMILES, hydrogens last, ±0.1 kcal/mol)**

| conformer | shape | relative energy (kcal/mol) |
| --- | --- | --- |
| 1 | C12-C13-C14-F15 60° | 0.00 |
| 2 | C12-C13-C14-F15 179° | 1.75 |
| 3 | C12-C13-C14-F15 64° | 3.82 |
| 4 | C12-C13-C14-F15 178° | 7.27 |